Distorted molecules: calculated positions (Å) and forces (kJ/mol/Å, ±0.9); atoms in the order of the SMILES, hydrogens last

**C#C[C@H](CC=O)CP(C)C**

Energy above the relaxed shape: 33.4 kJ/mol

{"atoms": ["C", "C", "C", "C", "C", "O", "C", "P", "C", "C", "H", "H", "H", "H", "H", "H", "H", "H", "H", "H", "H", "H", "H"],
 "positions": [[-2.963, 1.189, -2.105], [-2.184, 0.591, -1.405], [-1.232, -0.103, -0.535], [-1.879, -0.449, 0.811], [-1.294, -1.679, 1.456], [-0.766, -2.575, 0.841], [0.026, 0.763, -0.361], [1.347, -0.012, 0.728], [2.048, -1.207, -0.234], [2.536, 1.423, 0.608], [-3.649, 1.705, -2.729], [-0.956, -1.045, -1.016], [-1.818, 0.39, 1.505], [-2.943, -0.665, 0.672], [-1.421, -1.752, 2.548], [-0.279, 1.737, 0.032], [0.485, 0.938, -1.337], [1.363, -2.049, -0.322], [2.959, -1.561, 0.246], [2.294, -0.829, -1.228], [2.173, 2.341, 1.068], [3.456, 1.133, 1.115], [2.756, 1.614, -0.443]],
 "forces": [[0.1, -0.3, 0.3], [-1.1, -1.8, 0.0], [-2.1, 3.2, -5.0], [3.4, -1.4, -1.5], [2.7, 3.4, -2.2], [-0.8, -2.5, -2.0], [36.8, -54.8, -6.6], [-203.1, 362.2, 277.9], [137.0, -191.9, -222.0], [4.5, -69.1, -18.4], [-0.4, 0.6, -0.4], [-2.2, -0.5, -0.5], [0.8, 0.4, 0.6], [-1.3, 0.0, 0.4], [-0.3, -0.8, 2.0], [20.2, -13.0, 17.3], [-9.3, 5.9, -10.6], [4.7, -6.3, -3.1], [2.0, -7.7, -4.7], [12.4, -21.9, -17.4], [-21.0, -21.0, 3.0], [7.0, 6.7, -3.7], [10.3, 10.3, -3.6]]}

**OCC/C=C/C=C/C=C/F**

Energy above the relaxed shape: 451.3 kJ/mol

{"atoms": ["O", "C", "C", "C", "C", "C", "C", "C", "C", "F", "H", "H", "H", "H", "H", "H", "H", "H", "H", "H", "H"],
 "positions": [[2.232, 2.811, 1.818], [2.779, 2.211, 0.648], [2.515, 0.827, 0.758], [1.116, 0.348, 0.927], [0.27, -0.281, -0.073], [-1.013, -0.726, 0.017], [-1.761, -1.5, -0.822], [-3.136, -1.615, -0.879], [-3.635, -2.405, -1.728], [-5.111, -2.779, -1.733], [2.552, 3.86, 1.772], [2.276, 2.576, -0.256], [3.785, 2.316, 0.427], [2.823, 0.292, 1.546], [2.892, 0.101, 0.047], [0.384, 1.07, 1.654], [0.813, -0.926, -0.67], [-1.635, -0.094, 0.854], [-1.014, -1.853, -1.796], [-3.845, -1.228, -0.077], [-3.373, -2.895, -2.59]],
 "forces": [[204.8, 462.5, -38.3], [-189.4, 161.2, -77.1], [-258.4, -451.8, -176.0], [-653.6, 298.1, -126.6], [476.3, 35.5, 307.4], [-550.7, 228.9, 290.9], [590.5, 92.9, -251.8], [-145.6, 155.3, 393.5], [-641.6, -289.9, -224.1], [291.1, 130.2, 53.0], [-136.6, -406.5, 33.0], [-18.8, 20.1, 14.2], [221.3, 81.6, 42.1], [252.2, -64.7, 384.7], [55.8, 76.1, -125.2], [217.7, -209.2, -138.5], [149.2, -76.8, -207.2], [112.4, -173.1, -166.9], [-249.3, 44.4, 252.4], [123.6, -32.1, -98.7], [149.4, -82.6, -140.9]]}

**COC#CCc1ccc(C#N)cc1**

Energy above the relaxed shape: 46.3 kJ/mol

{"atoms": ["C", "O", "C", "C", "C", "C", "C", "C", "C", "C", "N", "C", "C", "H", "H", "H", "H", "H", "H", "H", "H", "H"],
 "positions": [[1.859, -3.679, -0.565], [2.87, -2.638, -0.752], [2.377, -1.471, -0.865], [1.94, -0.347, -0.975], [1.376, 0.997, -1.065], [0.139, 1.173, -0.302], [-1.089, 0.979, -0.916], [-2.312, 1.059, -0.244], [-2.248, 1.393, 1.155], [-3.433, 1.503, 1.897], [-4.486, 1.584, 2.504], [-1.025, 1.609, 1.788], [0.119, 1.499, 1.065], [1.307, -3.455, 0.35], [1.176, -3.678, -1.419], [2.341, -4.609, -0.468], [2.143, 1.742, -0.676], [1.219, 1.279, -2.138], [-1.139, 0.687, -1.945], [-3.261, 0.909, -0.688], [-1.015, 1.854, 2.829], [1.116, 1.615, 1.523]],
 "forces": [[-66.0, 149.1, -0.8], [32.5, -211.8, 15.8], [-81.8, 200.3, -16.7], [11.8, -65.6, 10.4], [195.6, 126.0, -89.2], [-171.3, 13.4, 102.8], [-107.2, -35.1, -17.7], [162.9, 74.6, 224.8], [28.3, -36.9, -172.4], [-547.4, 37.2, 297.9], [450.6, -32.6, -253.4], [-80.0, -2.8, -4.8], [240.0, -22.0, -70.2], [2.2, -1.8, -14.0], [16.6, 1.9, 12.5], [78.4, -84.5, -0.8], [-72.1, -82.1, -43.5], [4.0, -25.7, 82.7], [20.1, -0.3, -50.5], [-54.4, -16.6, -49.0], [6.3, 7.6, 33.9], [-69.1, 7.5, 2.3]]}

**O=S(=O)(O)CC1CCC1**

Energy above the relaxed shape: 22.8 kJ/mol

{"atoms": ["O", "S", "O", "O", "C", "C", "C", "C", "C", "H", "H", "H", "H", "H", "H", "H", "H", "H", "H"],
 "positions": [[2.42, 1.004, -2.529], [1.112, 0.699, -2.077], [-0.032, 1.4, -2.564], [0.883, -0.847, -2.38], [1.166, 0.675, -0.284], [-0.242, 0.417, 0.301], [-0.321, 0.361, 1.843], [-1.326, -0.802, 1.7], [-0.783, -1.033, 0.274], [-0.048, -0.97, -2.602], [1.875, 0.03, 0.01], [1.432, 1.742, -0.058], [-0.992, 1.105, -0.089], [0.622, 0.014, 2.267], [-0.637, 1.26, 2.364], [-1.255, -1.623, 2.407], [-2.351, -0.437, 1.679], [-1.495, -1.297, -0.506], [0.035, -1.753, 0.27]],
 "forces": [[5.5, 7.7, -16.1], [35.5, -32.2, 44.6], [7.2, -2.2, 23.6], [-8.0, -5.6, -11.6], [-382.2, 384.4, -137.8], [82.3, -36.8, 1.3], [-6.0, -4.1, 3.2], [0.5, -2.2, 1.2], [-8.5, 1.8, 1.9], [1.5, -1.5, -0.9], [240.3, -222.3, 100.2], [9.8, -92.9, -3.6], [25.2, 5.1, -11.2], [-0.1, 0.1, 0.3], [-0.6, 1.7, 1.6], [-0.8, -0.7, 1.5], [-1.4, 0.9, -0.1], [0.0, -0.8, 1.5], [-0.1, -0.5, 0.1]]}